Calculated positions (nm), displacements from the relaxed shape (nm), forces (kJ/mol/nm, ±9) and work on the way back, half of force times distance (kJ/mol), distorted molecules. Atoms in the order of the SMILES, hydrogens last

CSC/C=C\N[N+](=O)[O-]

atom  x (nm)   y (nm)   z (nm)   dx (nm)  dy (nm)  dz (nm)  Fx (kJ/mol/nm)  Fy (kJ/mol/nm)  Fz (kJ/mol/nm)  work (kJ/mol)
C1    0.0848   -0.1178  0.1964   -0.0024  0.0017   0.0041   2078            -2296           -1667           7.9
S2    0.0939   0.0529   0.1717   0.0048   -0.0057  0.0052   146             2387            -130            6.8
C3    0.1685   0.0752   0.0030   0.0073   0.0098   0.0034   -3112           -3842           -421            30.9
C4    0.0757   -0.0091  -0.1061  -0.0132  0.0044   -0.0007  9352            -1344           -8              64.7
C5    -0.0444  -0.0041  -0.1417  -0.0033  -0.0010  -0.0068  -4660           402             -849            -10.4
N6    -0.1268  0.0814   -0.0687  0.0000   -0.0012  -0.0026  326             437             488             0.9
N7    -0.2572  0.0715   -0.0963  0.0053   -0.0038  -0.0075  1485            8283            15325           69.3
O8    -0.3327  0.1232   -0.0037  -0.0005  -0.0042  -0.0002  1870            494             -16             1.5
O9    -0.3061  0.0210   -0.1759  -0.0058  -0.0008  0.0154   -5093           -8388           -14293          91.9
H10   0.0486   -0.1416  0.2929   0.0054   -0.0051  0.0026   -844            122             799             1.6
H11   0.1885   -0.1660  0.1973   0.0001   -0.0069  0.0061   -1123           642             -232            3.0
H12   0.0280   -0.1655  0.1146   0.0012   0.0034   -0.0020  35              15              613             0.6
H13   0.1587   0.1761   -0.0229  -0.0023  0.0042   0.0017   360             1453            -72             -2.6
H14   0.2665   0.0291   0.0048   0.0014   -0.0045  -0.0009  134             427             -302            0.7
H15   0.1459   -0.0755  -0.1743  -0.0005  0.0081   -0.0102  -1459           1164            1513            2.6
H16   -0.0957  -0.0608  -0.2238  -0.0078  -0.0022  -0.0093  738             653             927             7.9
H17   -0.1094  0.1094   0.0323   -0.0026  0.0034   0.0016   -233            -610            -1675           2.1

Sum of the work: 279.3 kJ/mol. Energy above the relaxed shape: 271.7 kJ/mol

N[C@@H]1C=C[C@H](c2ccncc2)C=C1

atom  x (nm)   y (nm)   z (nm)   dx (nm)  dy (nm)  dz (nm)  Fx (kJ/mol/nm)  Fy (kJ/mol/nm)  Fz (kJ/mol/nm)  work (kJ/mol)
N1    0.1584   -0.0558  0.3055   -0.0005  0.0007   -0.0011  2065            -855            988             1.4
C2    0.2143   -0.0258  0.1756   0.0025   0.0009   0.0029   -2314           -401            -1246           4.9
C3    0.1631   0.1075   0.1359   -0.0004  -0.0015  0.0043   -826            2060            -2288           6.3
C4    0.1017   0.1359   0.0139   0.0027   0.0020   -0.0037  3048            -3222           5209            8.7
C5    0.0705   0.0336   -0.0780  0.0041   0.0042   0.0072   200             -2171           -3551           16.9
C6    -0.0740  0.0280   -0.1098  0.0085   0.0011   0.0041   -4661           962             -1314           22.0
C7    -0.1748  0.0089   -0.0059  -0.0004  0.0049   0.0058   -54             292             -4320           11.8
C8    -0.3138  0.0026   -0.0426  -0.0041  0.0017   -0.0007  3160            306             -343            6.1
N9    -0.3613  0.0138   -0.1657  -0.0022  -0.0048  -0.0007  -376            -395            -76             -1.4
C10   -0.2735  0.0287   -0.2639  -0.0030  -0.0117  -0.0017  2313            1761            -263            13.5
C11   -0.1341  0.0540   -0.2462  -0.0012  0.0086   -0.0042  1376            -2230           2382            15.4
C12   0.1160   -0.1047  -0.0446  0.0027   0.0025   -0.0012  -806            -364            -260            1.4
C13   0.1796   -0.1285  0.0680   0.0014   0.0029   -0.0024  1671            -3179           1653            5.4
H14   0.0625   -0.0690  0.2996   0.0040   0.0002   -0.0009  -2085           -31             -276            4.0
H15   0.1935   -0.1464  0.3388   -0.0037  -0.0026  -0.0018  32              517             -99             0.6
H16   0.3173   -0.0226  0.1838   -0.0033  -0.0002  -0.0004  2128            118             366             3.6
H17   0.1807   0.1923   0.2038   -0.0013  0.0035   0.0016   -89             -575            -193            1.1
H18   0.0661   0.2252   -0.0067  0.0003   -0.0095  -0.0025  -1346           4203            -714            19.3
H19   0.1206   0.0502   -0.1768  0.0043   -0.0057  0.0023   -231            371             433             1.1
H20   -0.1440  -0.0088  0.0908   -0.0032  0.0020   0.0008   425             -230            1920            0.1
H21   -0.3789  -0.0137  0.0363   0.0036   0.0029   0.0001   -1475           -212            1100            2.9
H22   -0.3042  0.0476   -0.3660  0.0072   -0.0072  -0.0046  -709            -419            68              1.2
H23   -0.0629  0.0568   -0.3333  0.0036   -0.0069  -0.0079  -967            312             870             6.3
H24   0.0832   -0.1856  -0.1129  -0.0072  0.0031   -0.0019  467             612             445             1.2
H25   0.2165   -0.2424  0.0914   0.0080   -0.0095  -0.0025  -947            2774            -489            16.4

Sum of the work: 170.2 kJ/mol. Energy above the relaxed shape: 172.9 kJ/mol

OB(O)c1cccc2ccccc12

atom  x (nm)   y (nm)   z (nm)   dx (nm)  dy (nm)  dz (nm)  Fx (kJ/mol/nm)  Fy (kJ/mol/nm)  Fz (kJ/mol/nm)  work (kJ/mol)
O1    0.2848   0.0028   -0.1334  -0.0005  0.0027   0.0002   -584            -920            -1083           1.2
B2    0.1674   -0.0594  -0.1807  -0.0032  -0.0001  -0.0036  1256            1230            1584            4.9
O3    0.1801   -0.1467  -0.2818  -0.0018  -0.0015  0.0013   2517            1013            68              3.0
C4    0.0305   -0.0248  -0.1121  -0.0013  0.0021   -0.0008  113             -175            -37             0.2
C5    -0.0804  -0.0276  -0.1923  -0.0011  0.0013   0.0011   -611            556             1014            -1.3
C6    -0.2103  0.0056   -0.1447  -0.0015  0.0049   0.0014   803             -794            -458            2.9
C7    -0.2281  0.0304   -0.0132  -0.0009  -0.0015  0.0009   -288            532             832             -0.1
C8    -0.1161  0.0327   0.0752   0.0011   -0.0025  0.0001   -1817           371             916             1.4
C9    -0.1370  0.0630   0.2149   -0.0007  -0.0040  0.0031   749             65              -1549           2.8
C10   -0.0283  0.0703   0.2973   0.0020   0.0006   -0.0013  -1162           -148            286             1.4
C11   0.0994   0.0414   0.2520   -0.0001  0.0007   0.0004   551             -148            -592            0.2
C12   0.1188   0.0117   0.1202   -0.0021  0.0019   0.0006   1595            -449            -1187           2.5
C13   0.0105   0.0071   0.0260   -0.0029  0.0008   -0.0009  1696            -133            444             2.7
H14   0.3610   -0.0288  -0.1857  0.0003   0.0000   -0.0002  -550            262             409             0.1
H15   0.1036   -0.1911  -0.3020  0.0038   -0.0017  0.0025   -2539           -1497           -735            4.5
H16   -0.0696  -0.0494  -0.2940  -0.0019  0.0019   0.0048   87              -311            -1395           3.7
H17   -0.2915  -0.0031  -0.2127  0.0012   -0.0020  0.0016   -568            206             -326            0.8
H18   -0.3273  0.0550   0.0260   -0.0014  0.0003   0.0019   340             -174            -76             0.3
H19   -0.2359  0.0906   0.2458   0.0005   0.0016   -0.0007  -255            -90             255             0.2
H20   -0.0467  0.0932   0.3990   -0.0011  -0.0010  -0.0038  77              263             865             1.8
H21   0.1836   0.0430   0.3186   0.0006   0.0001   -0.0016  139             51              195             0.1
H22   0.2238   -0.0087  0.0817   0.0030   0.0024   -0.0029  -1551           286             571             2.8

Sum of the work: 36.3 kJ/mol. Energy above the relaxed shape: 36.4 kJ/mol

CSCSSCc1ccccc1

atom  x (nm)   y (nm)   z (nm)   dx (nm)  dy (nm)  dz (nm)  Fx (kJ/mol/nm)  Fy (kJ/mol/nm)  Fz (kJ/mol/nm)  work (kJ/mol)
C1    -0.0111  0.2411   0.1768   0.0012   -0.0001  -0.0029  -480            665             1433            2.4
S2    -0.1179  0.3147   0.0550   0.0015   0.0007   0.0006   -289            -135            -292            0.4
C3    -0.1459  0.1703   -0.0486  -0.0018  -0.0004  0.0017   700             234             -760            1.3
S4    -0.2635  0.0587   0.0275   0.0023   -0.0013  -0.0009  -445            -89             473             0.7
S5    -0.2757  -0.0969  -0.1008  0.0001   -0.0002  -0.0002  220             -411            145             0.0
C6    -0.1482  -0.2167  -0.0344  0.0005   -0.0049  0.0031   131             1009            -2466           6.3
C7    -0.0127  -0.1548  -0.0393  -0.0020  -0.0007  -0.0008  532             -368            791             0.7
C8    0.0499   -0.1205  0.0823   -0.0009  -0.0039  0.0016   1546            1029            -2364           4.6
C9    0.1761   -0.0582  0.0802   -0.0012  0.0001   0.0004   -978            -682            -1227           -0.3
C10   0.2413   -0.0371  -0.0434  -0.0020  -0.0004  -0.0030  1769            868             3180            6.7
C11   0.1824   -0.0756  -0.1570  -0.0003  -0.0012  0.0031   -897            -483            -2168           2.9
C12   0.0565   -0.1345  -0.1579  -0.0002  -0.0019  0.0011   -794            -278            -425            -0.1
H13   -0.0599  0.1576   0.2286   0.0022   -0.0009  -0.0011  194             151             -234            -0.3
H14   0.0101   0.3199   0.2523   0.0012   0.0004   0.0002   -214            -440            -438            0.3
H15   0.0818   0.2132   0.1343   0.0012   0.0062   -0.0005  765             -458            -438            0.9
H16   -0.1842  0.2068   -0.1441  -0.0002  0.0009   0.0010   -133            5               140             -0.1
H17   -0.0520  0.1178   -0.0708  -0.0017  -0.0001  -0.0041  -145            154             237             0.4
H18   -0.1741  -0.2398  0.0636   0.0034   0.0032   0.0010   -585            -693            1444            1.4
H19   -0.1573  -0.3001  -0.1064  -0.0008  -0.0024  -0.0021  1               136             577             0.8
H20   0.0011   -0.1323  0.1719   0.0021   0.0002   -0.0025  -1064           -395            1842            3.5
H21   0.2188   -0.0291  0.1724   -0.0051  0.0006   -0.0008  540             269             670             1.6
H22   0.3441   0.0071   -0.0388  0.0027   -0.0014  0.0025   -1095           -355            -330            1.6
H23   0.2309   -0.0585  -0.2512  -0.0028  0.0000   0.0028   212             -23             -286            0.7
H24   0.0063   -0.1646  -0.2518  -0.0028  -0.0040  0.0004   509             290             496             1.2

Sum of the work: 37.3 kJ/mol. Energy above the relaxed shape: 36.6 kJ/mol

C[Si](C)(C)C[C@H](S)Cl

atom  x (nm)   y (nm)   z (nm)   dx (nm)  dy (nm)  dz (nm)  Fx (kJ/mol/nm)  Fy (kJ/mol/nm)  Fz (kJ/mol/nm)  work (kJ/mol)
C1    0.0673   0.2152   -0.0969  0.0000   0.0000   0.0000   -12             -4              -1              0.0
Si2   0.0091   0.0425   -0.0562  0.0000   0.0000   0.0000   -11             64              -181            0.0
C3    -0.1487  0.0072   -0.1493  0.0000   0.0000   0.0000   -10             -6              10              0.0
C4    0.1404   -0.0823  -0.1012  0.0000   0.0000   0.0000   636             135             -3213           0.0
C5    -0.0170  0.0384   0.1316   0.0000   0.0000   0.0000   21              3               19              0.0
C6    -0.0105  -0.0979  0.1972   0.0000   0.0000   0.0000   -14             0               10              0.0
S7    -0.1490  -0.1991  0.1418   0.0000   0.0000   0.0000   11              -10             0               0.0
Cl8   -0.0088  -0.0826  0.3771   0.0000   0.0000   0.0000   -4              0               3               0.0
H9    0.1605   0.2388   -0.0453  0.0000   0.0000   0.0000   8               4               -1              0.0
H10   -0.0068  0.2897   -0.0676  0.0000   0.0000   0.0000   -3              2               9               0.0
H11   0.0846   0.2263   -0.2041  0.0000   0.0000   0.0000   0               -12             12              0.0
H12   -0.1343  0.0264   -0.2558  0.0000   0.0000   0.0000   12              -3              1               0.0
H13   -0.1802  -0.0964  -0.1376  0.0000   0.0000   0.0000   -4              3               2               0.0
H14   -0.2301  0.0713   -0.1150  0.0000   0.0000   0.0000   3               3               3               0.0
H15   0.1077   -0.1837  -0.0778  0.0000   0.0000   0.0000   43              -26             -190            0.0
H16   0.2338   -0.0633  -0.0478  0.0000   0.0000   0.0000   59              0               -181            0.0
H17   0.1666   -0.0779  -0.2295  0.0043   0.0008   -0.0214  -749            -135            3721            41.5
H18   0.0618   0.0999   0.1758   0.0000   0.0000   0.0000   -5              -11             -4              0.0
H19   -0.1117  0.0865   0.1577   0.0000   0.0000   0.0000   8               -9              -17             0.0
H20   0.0824   -0.1487  0.1738   0.0000   0.0000   0.0000   20              -8              1               0.0
H21   -0.1131  -0.3099  0.2077   0.0000   0.0000   0.0000   -8              10              -1              0.0

Sum of the work: 41.5 kJ/mol. Energy above the relaxed shape: 51.0 kJ/mol